Calculated positions (Å), relaxed molecules. Atoms in no particular order

atom x y z
N1 -2.182 1.567 -0.790
H2 -2.984 2.086 -1.094
C3 1.242 1.610 2.187
C4 -0.696 -0.308 -0.811
H5 -1.595 1.903 -0.047
H6 2.837 0.472 1.454
N7 1.508 -1.503 0.242
C8 0.835 -2.093 -0.746
C9 -1.915 0.384 -1.369
C10 1.805 0.328 1.772
H11 1.834 -0.347 2.627
H12 1.219 -3.047 -1.083
C13 -0.296 -1.530 -1.321
C14 1.031 -0.327 0.654
O15 -2.563 -0.126 -2.264
H16 -0.849 -1.996 -2.120
N17 -0.036 0.302 0.178
N18 0.807 2.624 2.527

Bonds of each atom but hydrogen, with their lengths:
N1: H2 1.002, H5 1.005, C9 1.344
C3: C10 1.460, N18 1.155
C4: C9 1.509, C13 1.383, N17 1.336
N7: C8 1.333, C14 1.334
C8: N7 1.333, H12 1.082, C13 1.388
C9: N1 1.344, C4 1.509, O15 1.217
C10: C3 1.460, H6 1.089, H11 1.090, C14 1.509
C13: C4 1.383, C8 1.388, H16 1.078
C14: N7 1.334, C10 1.509, N17 1.327
O15: C9 1.217
N17: C4 1.336, C14 1.327
N18: C3 1.155

Double bond: C9=O15
Triple bond: C3#N18
Aromatic bonds: C4:C13, C4:N17, N7:C8, N7:C14, C8:C13, C14:N17

SMILES: N#CCc1nccc(C(N)=O)n1

Atoms in the order of the SMILES: N18, C3, C10, C14, N7, C8, C13, C4, C9, N1, O15, N17

atom x y z
H1 -3.054 0.245 -0.255
C2 -0.815 -1.150 0.440
C3 -2.138 0.512 -0.767
H4 -0.293 -3.095 -0.233
C5 -2.154 0.938 -2.027
N6 2.886 0.613 1.889
C7 1.611 0.568 1.288
H8 0.833 0.177 1.927
H9 0.978 -1.865 -0.441
H10 2.858 1.016 2.813
C11 -0.091 -2.064 -0.504
H12 -3.087 1.036 -2.561
H13 -1.241 1.206 -2.536
H14 -0.400 -1.865 -1.530
O15 0.221 0.757 -0.692
H16 3.563 1.113 1.332
C17 1.392 0.886 0.009
H18 -0.982 0.906 0.981
O19 -1.374 -1.531 1.444
H20 2.179 1.263 -0.630
C21 -0.895 0.333 0.052

Bonds of each atom but hydrogen, with their lengths:
C2: C11 1.500, O19 1.211, C21 1.535
C3: H1 1.083, C5 1.330, C21 1.499
C5: C3 1.330, H12 1.079, H13 1.079
N6: C7 1.410, H10 1.008, H16 1.009
C7: N6 1.410, H8 1.080, C17 1.336
C11: C2 1.500, H4 1.085, H9 1.089, H14 1.090
O15: C17 1.371, C21 1.407
C17: C7 1.336, O15 1.371, H20 1.082
O19: C2 1.211
C21: C2 1.535, C3 1.499, O15 1.407, H18 1.095

Double bonds: C2=O19, C3=C5, C7=C17

SMILES: C=C[C@H](O/C=C/N)C(C)=O

Atoms in the order of the SMILES: C5, C3, C21, O15, C17, C7, N6, C2, C11, O19